Computed positions (nm) and forces (kJ/mol/nm, ±9), one bond to hydrogen stretched or pressed. Atoms in the order of the SMILES, hydrogens last

molecule                       bond     relaxed length (nm)  length (nm)  force on H, away from its neighbour (kJ/mol/nm)  energy above the relaxed shape (kJ/mol)
C=C[C@H](O/C=C\O)c1ccc(OC)cc1  C15–H29  0.1082               0.1191       -2704                                            16.3
C#CC[C@H](CC1CCC1)N=O          C5–H16   0.1093               0.1006       3537                                             14.2
CC(=O)[C@H](Br)CCc1ccccc1      C10–H23  0.1081               0.0952       6405                                             36.5
CO/C(C)=N\Cc1ccc(C(F)(F)F)cc1  C9–H26   0.1082               0.0996       3711                                             14.6

**C=C[C@H](O/C=C\O)c1ccc(OC)cc1**

29
positions, forces
C -0.3159 -0.2054 0.0173 16 -8 11
C -0.2216 -0.1590 -0.0643 18 0 27
C -0.0756 -0.1508 -0.0314 -8 -6 6
O -0.0550 -0.2127 0.0956 -1 0 -23
C 0.0776 -0.2239 0.1313 14 -11 13
C 0.1195 -0.3396 0.1823 -2 28 -11
O 0.0399 -0.4488 0.1959 -1 -13 7
C -0.0276 -0.0074 -0.0318 -94 -38 85
C 0.0666 0.0365 -0.1233 0 54 11
C 0.1104 0.1692 -0.1246 -33 5 48
C 0.0591 0.2584 -0.0311 48 -32 -59
O 0.0946 0.3892 -0.0224 -20 -10 18
C 0.1913 0.4357 -0.1145 4 -17 15
C -0.0354 0.2149 0.0624 -66 -7 70
C -0.0785 0.0838 0.0613 -1686 -790 1650
H -0.4195 -0.2064 -0.0133 -13 -1 -6
H -0.2916 -0.2427 0.1156 -1 1 -5
H -0.2476 -0.1207 -0.1622 -4 6 -20
H -0.0186 -0.2062 -0.1070 -6 0 4
H 0.1407 -0.1368 0.1217 -6 -5 -2
H 0.2200 -0.3537 0.2184 6 -3 1
H -0.0466 -0.4242 0.1612 -7 0 -2
H 0.1077 -0.0331 -0.1953 0 -18 -4
H 0.1837 0.2002 -0.1973 13 3 -15
H 0.2853 0.3814 -0.1034 10 1 -6
H 0.1558 0.4260 -0.2172 -5 2 -9
H 0.2070 0.5404 -0.0912 -4 12 -2
H -0.0735 0.2860 0.1342 -4 21 6
H -0.1593 0.0470 0.1407 1833 823 -1809

**C#CC[C@H](CC1CCC1)N=O**

24
positions, forces
C 0.3595 -0.0607 -0.1163 -38 57 55
C 0.3102 0.0184 -0.0397 26 -41 -45
C 0.2482 0.1118 0.0537 -21 7 -26
C 0.1062 0.0687 0.0908 -38 28 78
C 0.0103 0.0746 -0.0276 -1364 1676 2507
C -0.1248 0.0138 0.0027 -40 47 68
C -0.1331 -0.1385 0.0283 -3 -17 10
C -0.2667 -0.1393 -0.0492 7 3 -8
C -0.2244 -0.0055 -0.1138 -8 -8 -14
N 0.0576 0.1676 0.1906 20 3 -22
O 0.0080 0.1174 0.2885 -18 -12 30
H 0.4043 -0.1294 -0.1835 6 -17 -17
H 0.2446 0.2116 0.0096 7 -2 6
H 0.3092 0.1186 0.1438 11 1 13
H 0.1058 -0.0304 0.1369 2 14 -11
H 0.0531 0.0248 -0.1038 1489 -1763 -2680
H -0.0003 0.1789 -0.0589 -31 24 57
H -0.1740 0.0671 0.0843 -16 -10 2
H -0.0551 -0.1909 -0.0274 2 -2 3
H -0.1330 -0.1734 0.1314 5 7 -13
H -0.3512 -0.1257 0.0180 5 4 -3
H -0.2868 -0.2234 -0.1151 -1 -1 4
H -0.3004 0.0707 -0.1292 5 2 -3
H -0.1710 -0.0223 -0.2074 -7 1 7

**CC(=O)[C@H](Br)CCc1ccccc1**

26
positions, forces
C 0.0008 -0.0635 0.2988 18 -20 -7
C -0.1107 -0.0166 0.2096 11 -13 12
O -0.2170 -0.0738 0.2015 -18 -9 2
C -0.0823 0.1063 0.1245 25 30 -18
Br -0.1026 0.2596 0.2452 -4 -10 -2
C -0.1734 0.1225 0.0048 -21 1 29
C -0.1580 0.0073 -0.0957 -17 2 0
C -0.0144 -0.0204 -0.1309 4 -19 15
C 0.0499 -0.1345 -0.0829 -24 113 -73
C 0.1845 -0.1576 -0.1101 -2744 5135 -2164
C 0.2568 -0.0662 -0.1860 -96 35 -4
C 0.1936 0.0476 -0.2349 43 49 -32
C 0.0593 0.0703 -0.2074 -12 -5 3
H -0.0360 -0.1388 0.3677 5 19 -11
H 0.0448 0.0200 0.3530 -8 -6 0
H 0.0789 -0.1068 0.2358 -17 13 13
H 0.0228 0.1086 0.0963 -13 1 7
H -0.2767 0.1273 0.0390 15 1 -11
H -0.1495 0.2174 -0.0431 9 4 -9
H -0.2033 -0.0826 -0.0541 -3 -3 4
H -0.2142 0.0333 -0.1856 0 0 -1
H -0.0065 -0.2061 -0.0244 3 -12 9
H 0.2267 -0.2362 -0.0770 2843 -5289 2229
H 0.3612 -0.0840 -0.2074 9 -3 2
H 0.2489 0.1187 -0.2947 -13 -4 6
H 0.0108 0.1592 -0.2459 3 -9 2

**CO/C(C)=N\Cc1ccc(C(F)(F)F)cc1**

28
positions, forces
C -0.0212 0.4321 -0.1942 15 1 -14
O -0.0249 0.3080 -0.1249 -2 1 3
C 0.0437 0.2017 -0.1752 -8 -34 41
C 0.1201 0.2186 -0.3025 15 -28 -42
N 0.0423 0.0905 -0.1143 -3 35 -36
C -0.0346 0.0836 0.0085 6 13 8
C -0.0280 -0.0530 0.0720 -14 -5 1
C -0.0898 -0.0727 0.1957 38 0 -66
C -0.0871 -0.1964 0.2577 1576 446 -3161
C -0.0218 -0.3028 0.1959 36 -7 -63
C -0.0222 -0.4367 0.2630 5 32 -10
F 0.0651 -0.5217 0.2083 -2 -2 -7
F -0.1430 -0.4952 0.2567 4 0 1
F 0.0082 -0.4271 0.3933 -10 4 6
C 0.0399 -0.2848 0.0731 -4 -3 -6
C 0.0368 -0.1599 0.0114 -9 3 27
H -0.0637 0.4234 -0.2940 -1 -1 6
H 0.0804 0.4710 -0.2008 -12 -2 4
H -0.0817 0.5003 -0.1354 0 1 1
H 0.0546 0.2479 -0.3845 3 -1 9
H 0.1668 0.1237 -0.3263 -12 18 8
H 0.1973 0.2948 -0.2927 4 13 5
H -0.1393 0.1089 -0.0109 7 -1 5
H 0.0013 0.1581 0.0802 -8 -6 -7
H -0.1402 0.0101 0.2440 -4 4 7
H -0.1308 -0.2097 0.3462 -1637 -473 3297
H 0.0907 -0.3674 0.0256 8 -11 -6
H 0.0849 -0.1445 -0.0839 7 3 -10